Conformers, calculated (gas phase, atoms numbered as in the SMILES, hydrogens last, from a machine-learned potential, ±0.1 kcal/mol):

CC(C)[C@H]1[C@H]2C[C@@H](NO)N[C@H]21:

conformer	shape	energy above the lowest (kcal/mol)
1	C1-C2-C4-C5 80°; C6-C7-N8-O9 178°; C7-N8-O9-H25 125°	0.00
2	C1-C2-C4-C5 -154°; C6-C7-N8-O9 71°; C7-N8-O9-H25 40°; hydrogen bond O9-H···N10 2.10 Å	0.71
3	C1-C2-C4-C5 -156°; C6-C7-N8-O9 -171°; C7-N8-O9-H25 -105°	0.90
4	C1-C2-C4-C5 80°; C6-C7-N8-O9 170°; C7-N8-O9-H25 -54°; hydrogen bond O9-H···N10 2.24 Å	1.47
5	C1-C2-C4-C5 -156°; C6-C7-N8-O9 -54°; C7-N8-O9-H25 -125°	1.51

CC(C)[C@H]1[C@@H]2C[C@H](NO)N[C@@H]21:

conformer	shape	energy above the lowest (kcal/mol)
1	C1-C2-C4-C5 81°; C6-C7-N8-O9 -72°; C7-N8-O9-H25 -44°; hydrogen bond O9-H···N10 2.09 Å	0.00
2	C1-C2-C4-C5 -158°; C6-C7-N8-O9 173°; C7-N8-O9-H25 132°	0.33
3	C1-C2-C4-C5 -47°; C6-C7-N8-O9 -170°; C7-N8-O9-H25 -120°	1.03
4	C1-C2-C4-C5 -30°; C6-C7-N8-O9 -70°; C7-N8-O9-H25 124°	1.32
5	C1-C2-C4-C5 82°; C6-C7-N8-O9 71°; C7-N8-O9-H25 -123°	1.40

CC(C)[C@H]1C[C@H](Br)[C@@H]2CCC[C@]21C#N:

conformer	shape	energy above the lowest (kcal/mol)
1	C1-C2-C4-C5 173°	0.00
2	C1-C2-C4-C5 -62°	1.52

CC(C)[C@H]1C[C@@H](Br)[C@H]2CCC[C@]12C#N:

conformer	shape	energy above the lowest (kcal/mol)
1	C1-C2-C4-C5 62°	0.00
2	C1-C2-C4-C5 178°	3.19
3	C1-C2-C4-C5 -41°	3.29

CC(C)[C@H]1CC(Br)C[C@@H]1C(C)C:

conformer	shape	energy above the lowest (kcal/mol)
1	C1-C2-C4-C5 73°; C8-C9-C10-C11 180°	0.00
2	C1-C2-C4-C5 -172°; C8-C9-C10-C11 69°	0.88
3	C1-C2-C4-C5 -56°; C8-C9-C10-C11 67°	1.25
4	C1-C2-C4-C5 179°; C8-C9-C10-C11 -179°	1.53
5	C1-C2-C4-C5 56°; C8-C9-C10-C11 176°	2.00

CC(C)[C@H]1C[C@H](Br)CCN1:

conformer	shape	energy above the lowest (kcal/mol)
1	C1-C2-C4-C5 -179°; C2 on C4 equatorial; Br7 on C6 axial	0.00
2	C1-C2-C4-C5 51°; C2 on C4 equatorial; Br7 on C6 axial	0.82
3	C1-C2-C4-C5 -55°	5.60
4	C1-C2-C4-C5 179°	5.78
5	C1-C2-C4-C5 60°	6.20